Bond strengths of O=C(Oc1ccccc1)C1CCCCN1 (calculated, isolated molecules, 298.15 K, some bonds left out, machine-learned potential, ±0.6 kcal/mol):

bond: radicals formed; bond dissociation enthalpy (kcal/mol)
- C-H: O=C(Oc1[c]cccc1)C1CCCCN1 + hydrogen atom ([H]); 113.7
- C-H: O=C(Oc1cc[c]cc1)C1CCCCN1 + hydrogen atom ([H]); 113.4
- C-H: O=C(Oc1c[c]ccc1)C1CCCCN1 + hydrogen atom ([H]); 112.9
- C-H: O=C(Oc1ccccc1)C1[CH]CCCN1 + hydrogen atom ([H]); 100.6
- C-H: O=C(Oc1ccccc1)C1CC[CH]CN1 + hydrogen atom ([H]); 100.1
- C-H: O=C(Oc1ccccc1)C1C[CH]CCN1 + hydrogen atom ([H]); 99.1
- N-H: O=C(Oc1ccccc1)C1CCCC[N]1 + hydrogen atom ([H]); 96.6
- C-H: O=C(Oc1ccccc1)C1CCC[CH]N1 + hydrogen atom ([H]); 92.4
- C-O: O=[C]C1CCCCN1 + phenoxy radical ([O]c1ccccc1); 74.9